Calculated forces (eV/Å, ±0.009) and positions (Å), distorted molecules. Atoms in the order of the SMILES, hydrogens last

C=C[C@H](Br)S/C=C/C(F)(F)F

Energy above the relaxed shape: 0.148 eV

atom Fx Fy Fz x y z
C1 0.400 -0.723 0.277 2.416 -0.850 -0.863
C2 -0.217 0.257 -0.232 2.304 -0.075 0.209
C3 -0.391 0.112 -0.256 1.710 1.280 0.111
Br4 0.410 0.416 0.099 2.933 2.568 0.840
S5 0.221 -0.069 -0.592 0.230 1.447 1.179
C6 -1.526 0.323 0.754 -0.774 0.295 0.352
C7 0.318 0.465 0.616 -2.115 0.279 0.503
C8 -0.364 1.199 -1.729 -2.956 -0.814 -0.035
F9 -0.341 -0.370 0.539 -3.597 -1.492 0.887
F10 0.575 -0.778 -0.025 -2.285 -1.652 -0.804
F11 0.074 -0.161 0.720 -3.896 -0.276 -0.881
H12 -0.214 0.377 -0.390 2.122 -0.549 -1.845
H13 -0.021 0.020 0.122 2.840 -1.843 -0.799
H14 0.072 -0.100 -0.008 2.593 -0.386 1.203
H15 0.002 -0.219 0.777 1.509 1.584 -0.938
H16 0.461 -0.424 -0.382 -0.309 -0.497 -0.185
H17 0.544 -0.326 -0.292 -2.695 1.027 1.065

C[C@H](N=O)[S@@](C)=O

Energy above the relaxed shape: 3.140 eV

atom Fx Fy Fz x y z
C1 1.777 -2.097 -9.564 0.659 -1.198 -1.273
C2 -4.955 2.511 6.448 -0.087 -0.489 -0.418
N3 0.880 -0.119 0.364 -1.426 0.137 -0.837
O4 -0.045 -0.099 -0.697 -1.583 0.239 -2.016
S5 1.831 -1.980 -1.718 0.807 0.943 0.496
C6 2.048 12.098 -5.260 -0.278 1.147 1.787
O7 0.034 0.512 0.226 2.029 0.207 0.911
H8 1.876 1.731 1.443 -0.073 -2.012 -1.833
H9 -0.061 -2.420 2.830 0.856 -0.390 -2.309
H10 -0.312 0.442 0.175 1.590 -1.686 -0.979
H11 0.526 0.887 -0.554 -0.463 -1.142 0.439
H12 -2.766 -8.175 6.947 -0.488 0.530 2.407
H13 -0.740 -2.389 -1.589 0.160 2.111 2.427
H14 -0.092 -0.903 0.948 -1.081 1.680 1.209